**Reaction enthalpies from bond strengths (computed, gas phase, 298.15 K, bond dissociation enthalpies in kJ/mol, ±2 kJ/mol)**

COc1ccnc(C)n1 + OO -> O + COc1ccnc(CO)n1
Broken: H-C in COc1ccnc(C)n1 387, O-O in OO 210
Formed: H-O in O 496, C-O in COc1ccnc(CO)n1 361
ΔH = 597 - 857 = -260 kJ/mol

CC#CCCC(Cl)c1cccs1 + BrBr -> CC#CCCC(Cl)Br + Brc1cccs1
Broken: C-C in CC#CCCC(Cl)c1cccs1 443, Br-Br in BrBr 192
Formed: C-Br in CC#CCCC(Cl)Br 277, C-Br in Brc1cccs1 350
ΔH = 635 - 627 = 8 kJ/mol